Calculated heats of reaction (gas phase, 298.15 K, ±3 kJ/mol)

reaction	ΔH (kJ/mol)
O=C(O)CCCC(Br)Br + ClCl (chlorine) -> O=C(O)C(Cl)CCC(Br)Br + Cl (hydrogen chloride)	-106
CC(=O)NCC(=O)NCN(C)C + O (water) -> CC(=O)O (acetic acid) + CN(C)CNC(=O)CN	26
CC(C)(C)CSSCS + C (methane) -> CC(C)(C)C (neopentane) + CSSCS	12
O=C(C[N+](=O)[O-])c1cccc([N+](=O)[O-])c1 + C (methane) -> Cc1cccc([N+](=O)[O-])c1 + O=CC[N+](=O)[O-]	34
OCCc1ccno1 + C (methane) -> CCO (ethanol) + Cc1ccno1	11
NC(CC(=O)O)C(=O)NCC(F)F + CN (methylamine) -> CNC(=O)CC(N)C(=O)NCC(F)F + O (water)	-45